Conformers, computed (isolated molecules, atoms numbered as in the SMILES, hydrogens last, from a machine-learned potential, ±0.1 kcal/mol)

CO[C@@H]1[C@@H](Br)[C@H](P(C)C)[C@@H](C)[C@@H]1SC:

conformer,shape,relative energy (kcal/mol)
1,C1-O2-C3-C4 -85°; C4-C6-P7-C8 57°; C10-C12-S13-C14 -43°,0.00
2,C1-O2-C3-C4 -85°; C4-C6-P7-C8 56°; C10-C12-S13-C14 99°,0.31
3,C1-O2-C3-C4 -83°; C4-C6-P7-C8 176°; C10-C12-S13-C14 -44°,0.76
4,C1-O2-C3-C4 -84°; C4-C6-P7-C8 -46°; C10-C12-S13-C14 179°,0.92

CO[C@@H]1[C@@H](Br)[C@H](P(C)C)[C@@H](C)[C@H]1SC:

conformer,shape,relative energy (kcal/mol)
1,C1-O2-C3-C4 -76°; C4-C6-P7-C8 169°; C10-C12-S13-C14 -155°,0.00
2,C1-O2-C3-C4 -81°; C4-C6-P7-C8 -51°; C10-C12-S13-C14 -179°,0.63
3,C1-O2-C3-C4 -77°; C4-C6-P7-C8 -52°; C10-C12-S13-C14 -154°,1.05
4,C1-O2-C3-C4 -144°; C4-C6-P7-C8 168°; C10-C12-S13-C14 -65°,1.05
5,C1-O2-C3-C4 -78°; C4-C6-P7-C8 68°; C10-C12-S13-C14 -64°,1.24

CO[C@@H]1[C@@H](Br)[C@H](P(C)C)[C@H](C)[C@@H]1SC:

conformer,shape,relative energy (kcal/mol)
1,C1-O2-C3-C4 -80°; C4-C6-P7-C8 180°; C10-C12-S13-C14 73°,0.00
2,C1-O2-C3-C4 -77°; C4-C6-P7-C8 -180°; C10-C12-S13-C14 178°,0.78
3,C1-O2-C3-C4 -134°; C4-C6-P7-C8 -175°; C10-C12-S13-C14 76°,1.28

CO[C@@H]1[C@@H](Br)C[C@@](Br)([C@](C)(O)c2ncn[nH]2)[C@H]1Br:

conformer,shape,relative energy (kcal/mol)
1,C1-O2-C3-C4 -112°; C6-C7-C9-C10 -51°; C7-C9-O11-H29 -50°; C7-C9-C12-N13 -40°,0.00
2,C1-O2-C3-C4 -165°; C6-C7-C9-C10 -58°; C7-C9-O11-H29 63°; C7-C9-C12-N13 -60°,0.64
3,C1-O2-C3-C4 -166°; C6-C7-C9-C10 57°; C7-C9-O11-H29 -47°; C7-C9-C12-N13 -45°,1.92
4,C1-O2-C3-C4 -165°; C6-C7-C9-C10 174°; C7-C9-O11-H29 68°; C7-C9-C12-N13 -90°,2.24